**Computed enthalpies of isomers (gas phase, 298.15 K, from a machine-learned potential, ±0.9 kJ/mol)**

C6H10O4:

isomer              enthalpy above the lowest of these (kJ/mol)
COC/C(O)=C/C(=O)OC  0
COC/C(O)=C\C(=O)OC  21

C8H10O6:

isomer                                 enthalpy above the lowest of these (kJ/mol)
CC(=O)O[C@@H]1C[C@@H](OC(C)=O)C(=O)O1  0
CC(=O)O[C@@H]1C[C@H](OC(C)=O)C(=O)O1   5

C6H11NO4:

isomer                               enthalpy above the lowest of these (kJ/mol)
C=CCC[C@@H](O)[C@@H](O)[N+](=O)[O-]  0
C=CCC[C@@H](O)[C@H](O)[N+](=O)[O-]   2

C16H27N3S2:

isomer                                                    enthalpy above the lowest of these (kJ/mol)
S[C@@H]1CC[C@@H](/C=N/[C@@]23CC[C@@H]4CCCC[C@]42NCN3)CS1  0
S[C@@H]1CC[C@@H](/C=N\[C@@]23CC[C@H]4CCCC[C@]42NCN3)CS1   23
S[C@@H]1CC[C@@H](/C=N\[C@@]23CC[C@H]4CCCC[C@@]42NCN3)CS1  186

C18H36N2:

isomer                                      enthalpy above the lowest of these (kJ/mol)
CN(C1CCCCCC1)[C@@H]1CC[C@@H](C(C)(C)C)CCN1  0
CN(C1CCCCCC1)[C@@H]1CC[C@H](C(C)(C)C)CCN1   7

C5H9ClO:

isomer       enthalpy above the lowest of these (kJ/mol)
COCC/C=C\Cl  0
COCC/C=C/Cl  3